Bond strengths, calculated (gas phase, 298.15 K, some bonds left out, from a machine-learned potential, ±0.02 eV)

COCC=[N+]=[N-]

bond	radicals formed	bond dissociation enthalpy (eV)
C-O	methyl radical, [CH3] + [N-]=[N+]=CC[O]	3.630
C-O	methoxy radical, C[O] + [CH2]C=[N+]=[N-]	2.962
C-C	[CH2]OC + [CH]=[N+]=[N-]	3.634
C-H	[CH2]OCC=[N+]=[N-] + hydrogen atom, [H]	4.186
C-H	CO[CH]C=[N+]=[N-] + hydrogen atom, [H]	3.191
C-H	COC[C]=[N+]=[N-] + hydrogen atom, [H]	4.199

CC(=O)CC(C)=C=O

bond	radicals formed	bond dissociation enthalpy (eV)
C-C	methyl radical, [CH3] + CC(=C=O)C[C]=O	3.650
C-C	acetyl radical, C[C]=O + [CH2]C(C)=C=O	3.092
C-C	[CH2]C(C)=O + C[C]=C=O	3.592
C-C	CC(=O)C[C]=C=O + methyl radical, [CH3]	3.918
C-H	[CH2]C(=O)CC(C)=C=O + hydrogen atom, [H]	4.186
C-H	CC(=O)[CH]C(C)=C=O + hydrogen atom, [H]	3.481
C-H	[CH2]C(=C=O)CC(C)=O + hydrogen atom, [H]	3.915

CSc1cc(S)ccn1

bond	radicals formed	bond dissociation enthalpy (eV)
C-S	methyl radical, [CH3] + [S]c1cc(S)ccn1	3.224
C-S	C[S] + Sc1c[c]ncc1	3.665
C-S	CSc1c[c]ccn1 + sulfanyl radical, [SH]	3.813
C-H	[CH2]Sc1cc(S)ccn1 + hydrogen atom, [H]	4.109
C-H	CSc1[c]c(S)ccn1 + hydrogen atom, [H]	4.929
S-H	CSc1cc([S])ccn1 + hydrogen atom, [H]	3.654
C-H	CSc1cc(S)[c]cn1 + hydrogen atom, [H]	4.960
C-H	CSc1cc(S)c[c]n1 + hydrogen atom, [H]	4.669

O=NOCCCCBr

bond	radicals formed	bond dissociation enthalpy (eV)
N-O	[N]=O + [O]CCCCBr	1.810
C-O	[O]N=O + [CH2]CCCBr	2.612
C-C	[CH2]ON=O + [CH2]CCBr	3.826
C-C	[CH2]CON=O + [CH2]CBr	3.834
C-C	[CH2]CCON=O + [CH2]Br	3.909
C-Br	[CH2]CCCON=O + bromine atom, [Br]	3.100
C-H	O=NOC[CH]CCBr + hydrogen atom, [H]	4.335
C-H	O=NOCC[CH]CBr + hydrogen atom, [H]	4.195
C-H	O=NOCCC[CH]Br + hydrogen atom, [H]	4.271

Nc1cc(CO)[nH]n1

bond	radicals formed	bond dissociation enthalpy (eV)
C-N	amino radical, [NH2] + OCc1c[c]n[nH]1	4.727
C-C	Nc1c[c][nH]n1 + [CH2]O	4.623
C-O	[CH2]c1cc(N)n[nH]1 + hydroxyl radical, [OH]	3.513
N-H	[NH]c1cc(CO)[nH]n1 + hydrogen atom, [H]	3.912
C-H	Nc1[c]c(CO)[nH]n1 + hydrogen atom, [H]	5.230
C-H	Nc1cc([CH]O)[nH]n1 + hydrogen atom, [H]	3.663
O-H	Nc1cc(C[O])[nH]n1 + hydrogen atom, [H]	4.567
N-H	NC1=N[N]C(CO)=C1 + hydrogen atom, [H]	4.010

CC(=O)OC1CNC1=O

bond	radicals formed	bond dissociation enthalpy (eV)
C-C	methyl radical, [CH3] + O=[C]OC1CNC1=O	4.161
C-O	CC([O])=O + O=C1[CH]CN1	3.781
C-H	[CH2]C(=O)OC1CNC1=O + hydrogen atom, [H]	4.273
C-H	CC(=O)O[C]1CNC1=O + hydrogen atom, [H]	4.230
C-H	CC(=O)OC1[CH]NC1=O + hydrogen atom, [H]	4.269
N-H	CC(=O)OC1C[N]C1=O + hydrogen atom, [H]	4.712

COCC#CCC(C)=O

bond	radicals formed	bond dissociation enthalpy (eV)
C-O	methyl radical, [CH3] + CC(=O)CC#CC[O]	3.675
C-O	methoxy radical, C[O] + [CH2]C#CCC(C)=O	3.127
C-C	[CH2]OC + [C]#CCC(C)=O	5.191
C-C	[C]#CCOC + [CH2]C(C)=O	5.114
C-C	[CH2]C#CCOC + acetyl radical, C[C]=O	3.100
C-C	COCC#CC[C]=O + methyl radical, [CH3]	3.706
C-H	[CH2]OCC#CCC(C)=O + hydrogen atom, [H]	4.197
C-H	CO[CH]C#CCC(C)=O + hydrogen atom, [H]	3.636
C-H	COCC#C[CH]C(C)=O + hydrogen atom, [H]	3.675
C-H	[CH2]C(=O)CC#CCOC + hydrogen atom, [H]	4.157

C=Cc1cc(O)ccn1

bond	radicals formed	bond dissociation enthalpy (eV)
C-C	vinyl radical, [CH]=C + Oc1c[c]ncc1	4.878
C-O	C=Cc1c[c]ccn1 + hydroxyl radical, [OH]	4.878
C-H	[CH]=Cc1cc(O)ccn1 + hydrogen atom, [H]	4.875
C-H	C=[C]c1cc(O)ccn1 + hydrogen atom, [H]	4.793
C-H	C=Cc1[c]c(O)ccn1 + hydrogen atom, [H]	4.921
O-H	C=Cc1cc([O])ccn1 + hydrogen atom, [H]	4.082
C-H	C=Cc1cc(O)[c]cn1 + hydrogen atom, [H]	4.959
C-H	C=Cc1cc(O)c[c]n1 + hydrogen atom, [H]	4.630